Conformers (computed, gas phase, atoms numbered as in the SMILES, hydrogens last, from a machine-learned potential, ±0.4 kJ/mol)

COC(=O)C1CCN(C(N)=O)CC1:

conformer	shape	energy above the lowest (kJ/mol)
1	C1-O2-C3-O4 0°; O2-C3-C5-C6 173°; C7-N8-C9-N10 172°; N8-C9-N10-H22 35°	0.0
2	C1-O2-C3-O4 0°; O2-C3-C5-C6 173°; C7-N8-C9-N10 2°; N8-C9-N10-H22 -38°	0.7
3	C1-O2-C3-O4 0°; O2-C3-C5-C6 -175°; C7-N8-C9-N10 -24°; N8-C9-N10-H22 -33°	1.1
4	C1-O2-C3-O4 0°; O2-C3-C5-C6 171°; C7-N8-C9-N10 -169°; N8-C9-N10-H22 171°	1.9
5	C1-O2-C3-O4 -1°; O2-C3-C5-C6 168°; C7-N8-C9-N10 1°; N8-C9-N10-H22 34°	12.3

COC(=O)C1CCN(CO)CC1:

conformer	shape	energy above the lowest (kJ/mol)
1	C1-O2-C3-O4 -1°; O2-C3-C5-C6 -70°; C7-N8-C9-O10 61°; N8-C9-O10-H23 76°; C3 on C5 equatorial; C9 on N8 equatorial	0.0
2	C1-O2-C3-O4 0°; O2-C3-C5-C6 124°; C7-N8-C9-O10 -70°; N8-C9-O10-H23 -53°; C3 on C5 equatorial; C9 on N8 equatorial	3.9
3	C1-O2-C3-O4 1°; O2-C3-C5-C6 76°; C7-N8-C9-O10 -71°; N8-C9-O10-H23 -48°; C3 on C5 equatorial; C9 on N8 axial	9.3
4	C1-O2-C3-O4 0°; O2-C3-C5-C6 170°; C7-N8-C9-O10 -73°; N8-C9-O10-H23 -47°; C3 on C5 equatorial; C9 on N8 axial	10.0
5	C1-O2-C3-O4 0°; O2-C3-C5-C6 178°; C7-N8-C9-O10 69°; N8-C9-O10-H23 -179°; C3 on C5 equatorial; C9 on N8 axial	12.5

COC(=O)C1CCN(Cl)CC1:

conformer	shape	energy above the lowest (kJ/mol)
1	C1-O2-C3-O4 1°; O2-C3-C5-C6 64°; C3 on C5 equatorial; Cl9 on N8 equatorial	0.0
2	C1-O2-C3-O4 0°; O2-C3-C5-C6 -62°; C3 on C5 equatorial; Cl9 on N8 equatorial	3.0
3	C1-O2-C3-O4 1°; O2-C3-C5-C6 -175°; C3 on C5 equatorial; Cl9 on N8 axial	6.5
4	C1-O2-C3-O4 0°; O2-C3-C5-C6 51°; C3 on C5 equatorial; Cl9 on N8 axial	9.0
5	C1-O2-C3-O4 1°; O2-C3-C5-C6 87°	26.6